## Effects of one substituent (computed, isolated molecules, 298.15 K, from a machine-learned potential, ±0.5 kcal/mol)

### Bond dissociation enthalpy

substituent: molecule, product, bond dissociation enthalpy (kcal/mol)
propargyl: C#CCCCCN(C)C, C#CCC[CH2] + [CH2]N(C)C, 81.3
acetyl: CC(=O)CCCN(C)C, [CH2]CC(C)=O + [CH2]N(C)C, 82.6
methoxy: COCCCN(C)C, [CH2]COC + [CH2]N(C)C, 82.0
methoxycarbonyl: COC(=O)CCCN(C)C, [CH2]CC(=O)OC + [CH2]N(C)C, 82.4
hydroxy: CN(C)CCCO, [CH2]N(C)C + [CH2]CO, 84.5
hydroxymethyl: CN(C)CCCCO, [CH2]N(C)C + [CH2]CCO, 84.5
ethyl: CCCCCN(C)C, [CH2]CCC + [CH2]N(C)C, 80.6
H: CCCN(C)C, [CH2]C + [CH2]N(C)C, 80.2

### Deprotonation enthalpy

substituent: molecule, product, deprotonation enthalpy (kcal/mol)
mercapto: CC(=O)NC(S)NC(=O)c1ccccc1, CC(=O)NC(S)[N-]C(=O)c1ccccc1, 336.7
methoxy: COC(NC(C)=O)NC(=O)c1ccccc1, COC([N-]C(=O)c1ccccc1)NC(C)=O, 342.4
H: CC(=O)NCNC(=O)c1ccccc1, CC(=O)NC[N-]C(=O)c1ccccc1, 344.6
carbamoyl: CC(=O)NC(NC(=O)c1ccccc1)C(N)=O, CC(=O)NC([N-]C(=O)c1ccccc1)C(N)=O, 337.6
carboxy: CC(=O)NC(NC(=O)c1ccccc1)C(=O)O, CC(=O)NC([N-]C(=O)c1ccccc1)C(=O)O, 326.6
chloro: CC(=O)NC(Cl)NC(=O)c1ccccc1, CC(=O)NC(Cl)[N-]C(=O)c1ccccc1, 332.1
methylsulfonyl: CC(=O)NC(NC(=O)c1ccccc1)S(C)(=O)=O, CC(=O)NC([N-]C(=O)c1ccccc1)S(C)(=O)=O, 332.8
ethyl: CCC(NC(C)=O)NC(=O)c1ccccc1, CCC([N-]C(=O)c1ccccc1)NC(C)=O, 342.2